# Heats of reaction (computed, isolated molecules, 298.15 K, ±3 kJ/mol)

reaction	type	heat of reaction (kJ/mol)	Gibbs energy of reaction (kJ/mol)
OCCC=CC=NCCO + O → OCCN=CCC(O)CCO	addition of water to the C=C bond	-44	6
OCCC=CC=NCCO + Br → OCCN=CCC(Br)CCO	addition of hydrogen bromide to the C=C bond	-57	-10
OCCC=CC=NCCO + O → OCCCC(O)C=NCCO	addition of water to the C=C bond	-37	14
OCCC=CC=NCCO + Cl → OCCN=CCC(Cl)CCO	addition of hydrogen chloride to the C=C bond	-53	-3
C=CC(O)c1ccc(N)cc1 + C → C=CC + Nc1ccc(CO)cc1	exchange of groups with methane	22	12
C=CC(O)c1ccc(N)cc1 + Cl → CC(Cl)C(O)c1ccc(N)cc1	addition of hydrogen chloride to the C=C bond	-83	-36
C=CC(O)c1ccc(N)cc1 + C → C=CCO + Cc1ccc(N)cc1	exchange of groups with methane	25	13
C=CC(O)c1ccc(N)cc1 + [H][H] → CCC(O)c1ccc(N)cc1	hydrogenation of the C=C bond	-133	-97
Clc1nccc(Br)n1 + O[N+](=O)[O-] → O=[N+]([O-])c1cnc(Cl)nc1Br + O	nitration of the aromatic ring with nitric acid	-80	-74
Clc1nccc(Br)n1 + O[N+](=O)[O-] → O=[N+]([O-])c1cc(Br)nc(Cl)n1 + O	nitration of the aromatic ring with nitric acid	-100	-94
Clc1nccc(Br)n1 + Cl → Clc1ccnc(Cl)n1 + Br	exchange of bromine for chlorine	2	2
Clc1nccc(Br)n1 + ClCl → Clc1cc(Br)nc(Cl)n1 + Cl	chlorination of the aromatic ring	-123	-121